Effects of one substituent (computed, gas phase, 298.15 K, from a machine-learned potential, ±0.5 kcal/mol)

Bond dissociation enthalpy

substituent,molecule,product,bond dissociation enthalpy (kcal/mol)
4-methoxyphenyl,COc1ccc(COC(=O)OC[N+](=O)[O-])cc1,COc1ccc(COC(=O)O[CH][N+](=O)[O-])cc1 + [H],100.1
2-hydroxyethyl,O=C(OCCCO)OC[N+](=O)[O-],O=C(O[CH][N+](=O)[O-])OCCCO + [H],100.1
methoxymethyl,COCCOC(=O)OC[N+](=O)[O-],COCCOC(=O)O[CH][N+](=O)[O-] + [H],100.2
H,COC(=O)OC[N+](=O)[O-],COC(=O)O[CH][N+](=O)[O-] + [H],100.3
chloro,O=C(OCCl)OC[N+](=O)[O-],O=C(O[CH][N+](=O)[O-])OCCl + [H],100.8
fluoro,O=C(OCF)OC[N+](=O)[O-],O=C(O[CH][N+](=O)[O-])OCF + [H],100.8

Deprotonation enthalpy

substituent,molecule,product,deprotonation enthalpy (kcal/mol)
methylsulfonyl,COCC(N)CS(C)(=O)=O,COCC([NH-])CS(C)(=O)=O,374.3
cyano,COCC(N)CC#N,COCC([NH-])CC#N,380.9
chloro,COCC(N)CCl,COCC([NH-])CCl,381.6
chloromethyl,COCC(N)CCCl,COCC([NH-])CCCl,384.7
acetoxy,COCC(N)COC(C)=O,COCC([NH-])COC(C)=O,386.5
ethynyl,C#CCC(N)COC,C#CCC([NH-])COC,387.7
dimethylphosphino,COCC(N)CP(C)C,COCC([NH-])CP(C)C,388.1
tert-butyl,COCC(N)CC(C)(C)C,COCC([NH-])CC(C)(C)C,388.6
phenyl,COCC(N)Cc1ccccc1,COCC([NH-])Cc1ccccc1,388.6
ethyl,CCCC(N)COC,CCCC([NH-])COC,391.7
dimethylamino,COCC(N)CN(C)C,COCC([NH-])CN(C)C,392.3
methyl,CCC(N)COC,CCC([NH-])COC,392.9

Proton affinity

substituent,molecule,product,proton affinity (kcal/mol)
nitro,COOCC(=O)NC[N+](=O)[O-],COOCC(=[OH+])NC[N+](=O)[O-],202.3
trifluoromethyl,COOCC(=O)NCC(F)(F)F,COOCC(=[OH+])NCC(F)(F)F,207.1
methoxy,COCNC(=O)COOC,COCNC(=[OH+])COOC,212.8
H,CNC(=O)COOC,CNC(=[OH+])COOC,215.3
isopropyl,COOCC(=O)NCC(C)C,COOCC(=[OH+])NCC(C)C,217.7
carbamoyl,COOCC(=O)NCC(N)=O,COOCC(=[OH+])NCC(N)=O,221.2
acetamido,COOCC(=O)NCNC(C)=O,COOCC(=[OH+])NCNC(C)=O,226.0